Reaction energies, computed (gas phase, 298.15 K, ±3 kJ/mol)

reaction: ΔH (kJ/mol); Gibbs energy of reaction (kJ/mol); log10 K
- C=CC=CC(=O)C(C)C + Cl = CC(C)C(=O)C=CCCCl: -42; 2; -0.4
- C=CC=CC(=O)C(C)C + NO = C=CC=CC(=NO)C(C)C + O: -45; -37; 6.5
- CC(=O)NC(=O)CC=O + O = CC(=O)O + NC(=O)CC=O: -16; -23; 4.0
- CC(=O)NC(=O)CC=O + OO = CC(=O)NC(=O)CC(=O)O + O: -370; -362; 63.5
- NCC(O)C(O)C1CC1 + [H][H] = CCCC(O)C(O)CN: -152; -119; 20.9
- NCC(O)C(O)C1CC1 + ClCl = NCC(O)C(O)C1CC1Cl + Cl: -120; -120; 21.1
- NC(=O)C=S + C = CC=S + NC=O: 25; 16; -2.8
- NC(=O)C=S + O = N + O=C(O)C=S: 21; 23; -4.1
- CC(=O)c1cscc1S + [H][H] = CC(O)c1cscc1S: -52; -14; 2.5
- CC(=O)c1cscc1S + O[N+](=O)[O-] = CC(=O)c1csc([N+](=O)[O-])c1S + O: -105; -98; 17.2
- CSc1ncc(C)cn1 + ClCl = Cc1cnc(SCCl)nc1 + Cl: -109; -106; 18.6
- CSc1ncc(C)cn1 + O[N+](=O)[O-] = CSc1ncc(C)c([N+](=O)[O-])n1 + O: -112; -104; 18.2
- O=C(F)C1CC1 + [H][H] = CCCC(=O)F: -146; -114; 19.9
- O=C(F)C1CC1 + ClCl = O=C(F)C1CC1Cl + Cl: -109; -108; 18.9
- CC(=O)CN=CC(N)=O + C = CC=NCC(C)=O + NC=O: 30; 19; -3.4
- CC(=O)CN=CC(N)=O + NO = CC(CN=CC(N)=O)=NO + O: -49; -43; 7.5
- C=CC1CCN(OC)C1 + O = CON1CCC(CCO)C1: -33; 14; -2.5
- C=CC1CCN(OC)C1 + O = CON1CCC(C(C)O)C1: -59; -7; 1.2
- NCSCCF + ClCl = NCSC(Cl)CF + Cl: -113; -111; 19.4
- NCSCCF + C = CCSCN + CF: 26; 19; -3.3